Relaxed molecules, computed positions (Å). Atoms in the order of the SMILES, hydrogens last

17
C6H8O3
C 0.118 0.825 -1.919
C -0.103 1.169 -0.653
C -0.552 0.141 0.341
C 0.493 -0.152 1.387
C 0.106 -0.375 2.774
O 0.647 0.886 2.357
O -0.987 -1.044 -0.313
O 0.099 -1.457 -1.189
C 0.020 -0.613 -2.323
H 0.389 1.555 -2.669
H 0.016 2.185 -0.302
H -1.455 0.493 0.847
H 1.419 -0.575 1.018
H 0.750 -0.951 3.423
H -0.945 -0.356 3.036
H 0.878 -0.911 -2.927
H -0.894 -0.821 -2.887

SMILES: C1=C[C@H]([C@@H]2CO2)OOC1

---

30
C13H16O
C 2.178 1.578 1.922
C 0.664 1.463 2.007
C -0.005 2.734 1.498
C 0.189 0.237 1.218
C -1.298 0.024 1.423
O -1.736 -0.201 2.536
C -2.251 0.215 0.296
C -2.113 -0.209 -0.971
C -1.032 -1.046 -1.507
C -0.533 -0.797 -2.789
C 0.499 -1.569 -3.309
C 1.031 -2.615 -2.562
C 0.520 -2.891 -1.299
C -0.507 -2.116 -0.776
H 2.535 2.440 2.487
H 2.495 1.706 0.884
H 2.667 0.687 2.314
H 0.375 1.307 3.049
H 0.223 2.888 0.441
H 0.350 3.604 2.049
H -1.089 2.691 1.606
H 0.429 0.363 0.162
H 0.708 -0.651 1.582
H -3.161 0.729 0.580
H -2.892 0.061 -1.675
H -0.948 0.014 -3.373
H 0.884 -1.357 -4.296
H 1.828 -3.220 -2.969
H 0.913 -3.718 -0.724
H -0.922 -2.350 0.194

SMILES: CC(C)CC(=O)/C=C\c1ccccc1